## Reaction thermochemistry, calculated (gas phase, 298.15 K, ±0.6 kcal/mol)

{"reaction": "Cc1sccc1C=NO + O[N+](=O)[O-] = Cc1sc([N+](=O)[O-])cc1C=NO + O", "delta_h_kcal_per_mol": -26.4}
{"reaction": "Cc1sccc1C=NO + ClCl = Cc1sc(Cl)cc1C=NO + Cl", "delta_h_kcal_per_mol": -25.3}
{"reaction": "Cc1sccc1C=NO + O[N+](=O)[O-] = Cc1scc([N+](=O)[O-])c1C=NO + O", "delta_h_kcal_per_mol": -26.1}
{"reaction": "Cc1sccc1C=NO + ClCl = ON=Cc1ccsc1CCl + Cl", "delta_h_kcal_per_mol": -26.3}
{"reaction": "C#CC(C)OO + C = C#CC + CCOO", "delta_h_kcal_per_mol": 2.9}
{"reaction": "C#CC(C)OO + [H][H] = C=CC(C)OO", "delta_h_kcal_per_mol": -42.3}
{"reaction": "C#CC(C)OO + ClCl = C#CC(C)(Cl)OO + Cl", "delta_h_kcal_per_mol": -29.5}
{"reaction": "C#CC(C)OO = C#CC(C)=O + O", "delta_h_kcal_per_mol": -60.0}
{"reaction": "C=CCCC=CC(F)F + ClCl = C=CC(Cl)CC=CC(F)F + Cl", "delta_h_kcal_per_mol": -29.8}
{"reaction": "C=CCCC=CC(F)F + C=CC=C = FC(F)C=CCCC1CC=CCC1", "delta_h_kcal_per_mol": -39.3}
{"reaction": "C=CCCC=CC(F)F + O = OCCCCC=CC(F)F", "delta_h_kcal_per_mol": -8.5}
{"reaction": "C=CCCC=CC(F)F + C = C=CC + CCC=CC(F)F", "delta_h_kcal_per_mol": 2.2}
{"reaction": "COC(=O)c1ncns1 + O = CO + O=C(O)c1ncns1", "delta_h_kcal_per_mol": 4.4}
{"reaction": "COC(=O)c1ncns1 + ClCl = O=C(OCCl)c1ncns1 + Cl", "delta_h_kcal_per_mol": -26.6}
{"reaction": "COC(=O)c1ncns1 + ClCl = COC(=O)c1nc(Cl)ns1 + Cl", "delta_h_kcal_per_mol": -26.8}
{"reaction": "CC(=O)C(C)(O)C#N + O = CC(O)(O)C(C)(O)C#N", "delta_h_kcal_per_mol": -7.9}
{"reaction": "CC(=O)C(C)(O)C#N + C#N = CC(O)(C#N)C(C)(O)C#N", "delta_h_kcal_per_mol": -10.0}
{"reaction": "CC(=O)C(C)(O)C#N + ClCl = CC(=O)C(O)(C#N)CCl + Cl", "delta_h_kcal_per_mol": -24.2}
{"reaction": "CC(=O)C(C)(O)C#N + CO = COC(C)(O)C(C)(O)C#N", "delta_h_kcal_per_mol": -10.3}
{"reaction": "Fc1ncccc1Cl + ClCl = Fc1ncc(Cl)cc1Cl + Cl", "delta_h_kcal_per_mol": -26.9}
{"reaction": "Fc1ncccc1Cl + O[N+](=O)[O-] = O=[N+]([O-])c1ccc(Cl)c(F)n1 + O", "delta_h_kcal_per_mol": -26.2}
{"reaction": "Fc1ncccc1Cl + O[N+](=O)[O-] = O=[N+]([O-])c1ccnc(F)c1Cl + O", "delta_h_kcal_per_mol": -20.4}
{"reaction": "Fc1ncccc1Cl + ClCl = Fc1nc(Cl)ccc1Cl + Cl", "delta_h_kcal_per_mol": -29.1}